Calculated bonds broken and formed (isolated molecules, 298.15 K, bond dissociation enthalpies in kJ/mol, from a machine-learned potential, ±2 kJ/mol)

CC(Br)c1ccncc1 + chlorine, ClCl → CC(Br)c1ccncc1Cl + hydrogen chloride, Cl
Broken: C-H in CC(Br)c1ccncc1 473.8, Cl-Cl in chlorine, ClCl 242.0
Formed: C-Cl in CC(Br)c1ccncc1Cl 401.7, H-Cl in hydrogen chloride, Cl 431.1
ΔH = 715.8 - 832.8 = -117.0 kJ/mol

CC(C)(C)C(Br)CCO + bromine, BrBr → hydrogen bromide, Br + CC(C)(C)C(Br)C(Br)CO
Broken: H-C in CC(C)(C)C(Br)CCO 403.7, Br-Br in bromine, BrBr 192.5
Formed: H-Br in hydrogen bromide, Br 364.7, C-Br in CC(C)(C)C(Br)C(Br)CO 270.4
ΔH = 596.2 - 635.1 = -38.9 kJ/mol

CC(C)(C)C(Br)CS + ammonia, N → CC(C)(C)C(Br)CN + hydrogen sulfide, S
Broken: C-S in CC(C)(C)C(Br)CS 300.2, N-H in ammonia, N 448.6
Formed: C-N in CC(C)(C)C(Br)CN 348.7, S-H in hydrogen sulfide, S 380.5
ΔH = 748.8 - 729.2 = 19.6 kJ/mol